Conformers (computed, isolated molecules, atoms numbered as in the SMILES, hydrogens last, ±0.004 eV):

**CP(C)/C=C\[C@H]1C[C@H]1c1ccc(Cl)cc1**

conformer,shape,energy above the lowest (eV)
1,C1-P2-C4-C5 -130°; C4-C5-C6-C7 148°; C7-C8-C9-C10 143°,0.000
2,C1-P2-C4-C5 132°; C4-C5-C6-C7 148°; C7-C8-C9-C10 -29°,0.002
3,C1-P2-C4-C5 179°; C4-C5-C6-C7 159°; C7-C8-C9-C10 -43°,0.027
4,C1-P2-C4-C5 -179°; C4-C5-C6-C7 168°; C7-C8-C9-C10 176°,0.043

**CP(C)/C=C/[C@H]1C[C@H]1c1ccc(F)cc1**

conformer,shape,energy above the lowest (eV)
1,C1-P2-C4-C5 -128°; C4-C5-C6-C7 149°; C7-C8-C9-C10 142°,0.000
2,C1-P2-C4-C5 132°; C4-C5-C6-C7 149°; C7-C8-C9-C10 -37°,0.000
3,C1-P2-C4-C5 -141°; C4-C5-C6-C7 -3°; C7-C8-C9-C10 -31°,0.016

**CP(C)/C=C\[C@H]1C[C@H]1c1ccc(F)cc1**

conformer,shape,energy above the lowest (eV)
1,C1-P2-C4-C5 -128°; C4-C5-C6-C7 149°; C7-C8-C9-C10 -34°,0.000
2,C1-P2-C4-C5 -128°; C4-C5-C6-C7 144°; C7-C8-C9-C10 -34°,0.001
3,C1-P2-C4-C5 78°; C4-C5-C6-C7 160°; C7-C8-C9-C10 -38°,0.026
4,C1-P2-C4-C5 177°; C4-C5-C6-C7 160°; C7-C8-C9-C10 -43°,0.027